# Vibrations (calculated, gas phase, harmonic)

## CNC(=O)C(N)N, C3H9N3O

Frequencies (harmonic, cm-1): 7, 74, 141, 214, 266, 301, 342, 369, 486, 512, 570, 642, 777, 863, 895, 905, 1036, 1101, 1146, 1161, 1192, 1203, 1248, 1268, 1376, 1442, 1456, 1495, 1522, 1580, 1640, 1668, 1748, 2999, 3048, 3120, 3155, 3495, 3499, 3587, 3597, 3619
Zero-point energy: 86.9 kcal/mol
Entropy at 298.15 K (vibrations below 60 cm^-1 counted as 60): 374.2 J/(mol K)
Rotational constants (GHz): 4.593, 1.933, 1.428

## Cc1ccc(-c2nccc(S(C)(=O)=O)n2)cc1, C12H12N2O2S

Frequencies (harmonic, cm-1): 20, 25, 34, 70, 78, 111, 162, 178, 193, 248, 268, 294, 305, 324, 340, 382, 413, 437, 470, 510, 516, 540, 592, 647, 655, 697, 728, 772, 796, 805, 841, 851, 860, 871, 974, 980, 984, 1000, 1004, 1009, 1010, 1039, 1064, 1094, 1106, 1131, 1173, 1200, 1205, 1230, 1243, 1309, 1334, 1347, 1348, 1381, 1414, 1418, 1440, 1453, 1461, 1465, 1496, 1502, 1557, 1588, 1610, 1626, 1662, 3040, 3065, 3107, 3130, 3170, 3176, 3178, 3181, 3188, 3213, 3217, 3235
Zero-point energy: 139.8 kcal/mol
Entropy at 298.15 K (vibrations below 60 cm^-1 counted as 60): 528.1 J/(mol K)
Rotational constants (GHz): 1.023, 0.211, 0.182

## CCOCc1cccc2cnccc12, C12H13NO

Frequencies (harmonic, cm-1): 36, 57, 69, 131, 169, 186, 236, 254, 300, 324, 408, 427, 474, 479, 501, 522, 577, 628, 678, 741, 772, 807, 822, 826, 845, 870, 894, 929, 954, 990, 996, 1007, 1042, 1058, 1076, 1101, 1146, 1152, 1181, 1190, 1204, 1238, 1262, 1299, 1303, 1310, 1358, 1395, 1405, 1409, 1424, 1439, 1464, 1493, 1493, 1500, 1509, 1531, 1533, 1619, 1637, 1669, 2986, 3002, 3032, 3049, 3086, 3129, 3136, 3145, 3171, 3182, 3186, 3203, 3218
Zero-point energy: 141.3 kcal/mol
Entropy at 298.15 K (vibrations below 60 cm^-1 counted as 60): 455.5 J/(mol K)
Rotational constants (GHz): 1.013, 0.545, 0.412

## Nc1ccc(CC#COc2ccccc2)cc1, C15H13NO

Frequencies (harmonic, cm-1): 2, 8, 28, 64, 67, 134, 216, 236, 239, 265, 292, 314, 372, 396, 411, 416, 419, 450, 500, 503, 555, 619, 621, 643, 651, 699, 715, 764, 765, 787, 827, 833, 838, 850, 875, 912, 928, 967, 976, 982, 1001, 1019, 1034, 1043, 1094, 1097, 1144, 1170, 1176, 1198, 1202, 1221, 1242, 1276, 1303, 1317, 1329, 1351, 1355, 1375, 1471, 1478, 1494, 1527, 1559, 1636, 1644, 1652, 1658, 1676, 2360, 3027, 3069, 3163, 3170, 3181, 3188, 3192, 3196, 3207, 3214, 3217, 3563, 3665
Zero-point energy: 150.5 kcal/mol
Entropy at 298.15 K (vibrations below 60 cm^-1 counted as 60): 516.3 J/(mol K)
Rotational constants (GHz): 1.433, 0.151, 0.147

## CC(C)([C@H]1CCOCN1)S(C)(=O)=O, C8H17NO3S

Frequencies (harmonic, cm-1): 42, 74, 104, 160, 195, 221, 240, 241, 267, 271, 287, 301, 318, 340, 355, 372, 422, 477, 491, 504, 517, 552, 616, 693, 783, 811, 851, 869, 924, 951, 965, 978, 984, 988, 1027, 1028, 1078, 1100, 1116, 1134, 1158, 1178, 1209, 1223, 1238, 1274, 1293, 1327, 1343, 1348, 1355, 1380, 1392, 1397, 1402, 1422, 1425, 1452, 1476, 1477, 1492, 1498, 1505, 1508, 1515, 1518, 1531, 2985, 3015, 3032, 3043, 3045, 3051, 3065, 3102, 3114, 3118, 3132, 3132, 3133, 3146, 3168, 3196, 3496
Zero-point energy: 162.9 kcal/mol
Entropy at 298.15 K (vibrations below 60 cm^-1 counted as 60): 475.1 J/(mol K)
Rotational constants (GHz): 1.333, 0.485, 0.438